# Vibrations, computed (gas phase, harmonic)

## C1CCN(C2CC2)CC1, C8H15N

Frequencies (harmonic, cm-1): 103, 109, 187, 254, 257, 348, 407, 454, 462, 475, 540, 756, 800, 823, 839, 858, 876, 906, 914, 980, 994, 1007, 1048, 1060, 1073, 1073, 1088, 1138, 1158, 1179, 1180, 1201, 1214, 1243, 1277, 1293, 1304, 1325, 1359, 1388, 1389, 1391, 1409, 1428, 1459, 1482, 1490, 1497, 1500, 1512, 1515, 2905, 2911, 3021, 3037, 3038, 3053, 3078, 3079, 3081, 3086, 3091, 3148, 3153, 3238, 3250
Zero-point energy: 138.9 kcal/mol
Entropy at 298.15 K (vibrations below 60 cm^-1 counted as 60): 373.4 J/(mol K)
Rotational constants (GHz): 3.581, 1.079, 0.903

## CC(=O)OC/C=C/C(=O)OO, C6H8O5

Frequencies (harmonic, cm-1): 32, 50, 64, 69, 103, 162, 180, 223, 243, 265, 361, 417, 458, 493, 563, 605, 649, 695, 790, 841, 911, 935, 969, 990, 1023, 1035, 1044, 1075, 1128, 1193, 1271, 1279, 1318, 1347, 1403, 1426, 1481, 1488, 1496, 1505, 1719, 1780, 1810, 3050, 3068, 3087, 3142, 3176, 3185, 3229, 3507
Zero-point energy: 89.1 kcal/mol
Entropy at 298.15 K (vibrations below 60 cm^-1 counted as 60): 459.2 J/(mol K)
Rotational constants (GHz): 3.215, 0.379, 0.340

## C=C[C@]12CC[C@H](CCO)C[C@H]1CC[C@@H](S(N)(=O)=O)N2, C13H24N2O3S

Frequencies (harmonic, cm-1): 31, 49, 60, 72, 92, 120, 136, 140, 175, 184, 213, 234, 253, 269, 280, 304, 313, 326, 338, 363, 387, 403, 433, 448, 460, 474, 496, 517, 536, 554, 578, 599, 633, 658, 691, 752, 774, 800, 823, 845, 862, 883, 910, 923, 935, 941, 950, 963, 998, 1019, 1024, 1028, 1034, 1053, 1068, 1086, 1092, 1098, 1114, 1120, 1137, 1142, 1161, 1174, 1185, 1199, 1212, 1234, 1249, 1261, 1274, 1294, 1305, 1313, 1325, 1343, 1346, 1348, 1366, 1373, 1378, 1382, 1391, 1394, 1408, 1408, 1412, 1424, 1455, 1481, 1487, 1491, 1494, 1500, 1504, 1507, 1522, 1596, 1685, 2989, 3000, 3010, 3022, 3026, 3029, 3034, 3038, 3039, 3044, 3056, 3076, 3080, 3088, 3090, 3107, 3113, 3128, 3145, 3234, 3496, 3527, 3644, 3841
Zero-point energy: 235.8 kcal/mol
Entropy at 298.15 K (vibrations below 60 cm^-1 counted as 60): 585.4 J/(mol K)
Rotational constants (GHz): 0.720, 0.174, 0.165

## C=C[C@]12CC[C@H](CCO)C[C@@H]1CC[C@@H](S(N)(=O)=O)N2, C13H24N2O3S

Frequencies (harmonic, cm-1): 26, 37, 64, 79, 103, 110, 128, 161, 168, 203, 221, 237, 256, 263, 271, 284, 313, 332, 339, 358, 400, 413, 431, 445, 454, 472, 485, 500, 546, 555, 562, 580, 609, 666, 695, 732, 785, 802, 828, 840, 873, 884, 906, 919, 937, 952, 956, 965, 998, 1013, 1026, 1028, 1036, 1056, 1082, 1093, 1097, 1109, 1114, 1136, 1140, 1154, 1164, 1174, 1185, 1196, 1219, 1221, 1251, 1258, 1289, 1300, 1308, 1308, 1334, 1340, 1348, 1351, 1361, 1371, 1383, 1387, 1393, 1403, 1406, 1411, 1413, 1422, 1456, 1480, 1483, 1489, 1491, 1496, 1498, 1507, 1522, 1597, 1681, 2995, 2996, 3001, 3014, 3018, 3026, 3027, 3027, 3028, 3035, 3046, 3058, 3075, 3078, 3085, 3109, 3112, 3140, 3165, 3232, 3497, 3526, 3643, 3840
Zero-point energy: 235.7 kcal/mol
Entropy at 298.15 K (vibrations below 60 cm^-1 counted as 60): 583.6 J/(mol K)
Rotational constants (GHz): 0.807, 0.159, 0.156

## CN(C)CC(C)(C)n1cnc(Cc2nnsn2)n1, C10H17N7S

Frequencies (harmonic, cm-1): 20, 28, 36, 53, 67, 81, 108, 163, 179, 226, 239, 248, 255, 264, 276, 295, 306, 343, 346, 370, 380, 438, 444, 499, 546, 549, 601, 611, 669, 682, 713, 738, 830, 834, 858, 868, 870, 872, 929, 939, 959, 994, 1011, 1033, 1040, 1045, 1069, 1077, 1122, 1148, 1167, 1182, 1202, 1221, 1236, 1259, 1267, 1309, 1311, 1322, 1341, 1364, 1374, 1389, 1402, 1422, 1438, 1445, 1467, 1468, 1487, 1493, 1497, 1498, 1500, 1504, 1508, 1510, 1514, 1519, 1529, 1562, 2947, 2952, 3006, 3044, 3048, 3068, 3072, 3077, 3089, 3118, 3121, 3126, 3134, 3135, 3148, 3149, 3290
Zero-point energy: 179.4 kcal/mol
Entropy at 298.15 K (vibrations below 60 cm^-1 counted as 60): 570.2 J/(mol K)
Rotational constants (GHz): 0.766, 0.212, 0.183

## CC(C)(C)c1nncnc1C=O, C8H11N3O

Frequencies (harmonic, cm-1): 25, 82, 137, 186, 193, 222, 225, 252, 311, 324, 326, 349, 395, 446, 467, 479, 579, 601, 663, 720, 818, 835, 918, 956, 957, 964, 970, 1025, 1046, 1054, 1056, 1128, 1157, 1240, 1246, 1269, 1280, 1351, 1400, 1402, 1407, 1434, 1437, 1484, 1489, 1495, 1512, 1516, 1530, 1545, 1567, 1780, 2984, 3040, 3040, 3045, 3107, 3109, 3122, 3137, 3163, 3167, 3213
Zero-point energy: 116.3 kcal/mol
Entropy at 298.15 K (vibrations below 60 cm^-1 counted as 60): 437.0 J/(mol K)
Rotational constants (GHz): 1.266, 0.969, 0.625